Calculated electron affinities of radicals (isolated molecules, 298.15 K, from a machine-learned potential, ±1.8 kJ/mol)

radical: anion | electron affinity (kJ/mol)
[NH]CCC(=O)CF: [NH-]CCC(=O)CF | 135
NC[CH]C(=O)CF: NC[CH-]C(=O)CF | 212
NCCC(=O)[CH]F: NCCC(=O)[CH-]F | 181
NC[CH]C(=O)S: NC[CH-]C(=O)S | 218
NCCC(=O)[S]: NCCC(=O)[S-] | 289
[NH]CCC=O: [NH-]CCC=O | 112
NC[CH]C=O: NC[CH-]C=O | 190
[O]B(O)CC(=O)Br: O=C(Br)CB([O-])O | 365
O=C([CH]CF)C1CCC1: O=C([CH-]CF)C1CCC1 | 221
O=C(CCF)[C]1CCC1: O=C(CCF)[C-]1CCC1 | 171
O=C([CH]CO)CC(F)F: O=C([CH-]CO)CC(F)F | 248
[O]CCC(=O)CC(F)F: O=C(CC[O-])CC(F)F | 263
O=C([CH]C(F)F)CCO: O=C([CH-]C(F)F)CCO | 290
O=C([CH]O)CBr: O=C([CH-]O)CBr | 185
[O]CC(=O)CBr: O=C(C[O-])CBr | 255
O=C([CH]Br)CO: O=C([CH-]Br)CO | 242
O=C([CH]O)CCO: O=C([CH-]O)CCO | 184
[O]CC(=O)CCO: O=C(C[O-])CCO | 244
O=C([CH]CO)CO: O=C([CH-]CO)CO | 244
[O]CCC(=O)CO: O=C(CO)CC[O-] | 293